Computed positions (Å) and forces (eV/Å, ±0.009), distorted molecules. Atoms in the order of the SMILES, hydrogens last

C=C[C@@H](Br)S/C=C\[S@@](C)=O

Energy above the relaxed shape: 0.377 eV

atom x y z Fx Fy Fz
C1 0.287 -2.927 2.032 -0.010 -0.006 -0.001
C2 1.137 -2.300 1.225 0.020 0.014 -0.006
C3 1.066 -2.200 -0.266 -0.007 -0.006 0.000
Br4 -0.398 -3.237 -1.040 0.002 -0.003 -0.001
S5 1.051 -0.485 -0.830 -0.028 0.011 0.006
C6 -0.371 0.082 0.012 0.120 0.019 -0.070
C7 -0.720 1.367 0.115 5.328 -1.910 -3.057
S8 0.303 2.678 -0.489 0.106 -0.002 -0.056
C9 -0.803 3.180 -1.814 -0.017 0.015 0.010
O10 0.264 3.757 0.523 -0.020 -0.005 0.015
H11 0.447 -2.915 3.099 0.002 0.001 0.005
H12 -0.569 -3.465 1.651 0.000 0.000 0.002
H13 1.984 -1.763 1.639 -0.004 -0.010 -0.002
H14 1.961 -2.614 -0.723 0.001 -0.005 0.006
H15 -1.002 -0.695 0.425 -0.019 -0.008 0.012
H16 -1.511 1.642 0.572 -5.476 1.908 3.152
H17 -1.767 3.441 -1.382 -0.001 0.001 -0.011
H18 -0.354 4.052 -2.284 0.002 -0.010 0.003
H19 -0.897 2.365 -2.530 0.001 -0.007 -0.004

CC(=O)CNC(=O)NS(C)(=O)=O

Energy above the relaxed shape: 1.676 eV

atom x y z Fx Fy Fz
C1 -0.010 0.052 -3.519 -1.721 2.593 1.631
C2 -0.216 0.047 -1.997 0.692 -4.671 0.786
O3 -0.052 -1.056 -1.398 -0.435 2.858 -1.137
C4 -0.595 1.264 -1.230 2.158 1.484 1.237
N5 -0.504 1.191 0.259 -1.816 -0.670 -3.072
C6 0.729 1.099 0.760 2.034 2.187 -1.054
O7 1.753 1.550 0.202 -1.687 -1.261 0.703
N8 0.750 0.716 2.055 -1.880 -1.532 1.823
S9 -0.316 -0.451 2.750 14.217 -4.217 4.519
C10 0.237 -1.992 1.906 -1.773 1.869 0.016
O11 -1.549 -0.161 2.394 -10.023 2.426 -1.996
O12 0.238 -0.644 4.132 -2.227 1.200 -3.328
H13 -0.879 0.619 -3.925 0.509 -0.475 -0.099
H14 0.841 0.679 -3.709 0.607 0.038 -0.338
H15 0.042 -0.917 -3.924 0.216 -1.053 -0.254
H16 -1.535 1.638 -1.477 -1.809 0.229 -0.512
H17 0.088 2.081 -1.570 -0.269 -0.565 0.375
H18 -1.314 0.757 0.724 1.012 0.384 -0.319
H19 1.629 0.721 2.486 1.348 -0.007 0.656
H20 -0.422 -2.730 2.290 -0.438 -0.805 0.321
H21 1.237 -2.188 2.117 1.538 -0.168 0.688
H22 0.110 -1.879 0.849 -0.256 0.160 -0.646

C=C[C@@H](O/C=C\O)c1ccc(C(F)(F)F)cc1

Energy above the relaxed shape: 0.557 eV

atom x y z Fx Fy Fz
C1 -1.434 -2.590 1.767 -2.051 -3.128 -0.592
C2 -0.643 -2.103 0.815 -0.148 -0.230 -0.080
C3 0.168 -0.850 0.977 0.016 0.044 0.038
O4 1.557 -1.109 0.768 -0.023 -0.019 0.016
C5 2.122 -1.918 1.732 0.045 -0.002 0.026
C6 3.348 -1.624 2.166 -0.048 -0.010 -0.033
O7 4.059 -0.546 1.749 -0.004 0.017 -0.005
C8 -0.259 0.189 -0.028 -0.021 -0.007 -0.006
C9 -1.345 1.010 0.264 -0.014 -0.009 0.049
C10 -1.801 1.938 -0.661 -0.018 0.020 -0.009
C11 -1.166 2.043 -1.893 0.012 0.004 -0.014
C12 -1.618 3.063 -2.895 0.008 -0.024 0.008
F13 -1.574 2.584 -4.144 0.004 -0.005 -0.011
F14 -2.869 3.472 -2.668 -0.030 0.011 0.005
F15 -0.840 4.155 -2.876 0.018 0.015 0.006
C16 -0.078 1.230 -2.195 -0.009 -0.005 0.010
C17 0.373 0.303 -1.264 0.003 0.012 -0.006
H18 -1.514 -2.102 2.731 -0.118 -0.152 0.014
H19 -2.145 -3.658 1.579 2.312 3.474 0.619
H20 -0.561 -2.592 -0.149 0.010 0.008 -0.017
H21 0.025 -0.457 1.989 0.006 0.006 0.002
H22 1.569 -2.785 2.062 0.000 0.004 -0.002
H23 3.869 -2.247 2.873 0.006 0.000 0.007
H24 3.501 -0.065 1.126 0.007 -0.006 0.005
H25 -1.843 0.919 1.222 0.012 0.002 -0.022
H26 -2.644 2.572 -0.431 0.013 -0.012 -0.004
H27 0.408 1.317 -3.155 0.007 -0.003 -0.005
H28 1.217 -0.329 -1.493 0.004 -0.005 0.002

Nc1ccc(CC(=S)C2CCC2)cc1

Energy above the relaxed shape: 9.267 eV

atom x y z Fx Fy Fz
N1 3.752 0.691 1.822 4.407 -2.318 4.640
C2 2.384 0.546 1.852 6.027 11.841 -7.508
C3 1.813 1.749 0.884 1.133 -2.413 3.562
C4 0.488 1.888 0.808 -3.010 -2.027 -1.903
C5 -0.528 0.807 1.084 6.526 -1.368 2.824
C6 -1.966 0.674 0.682 2.031 6.687 3.663
C7 -2.188 -0.391 -0.142 -2.063 -4.809 -5.678
S8 -3.199 -1.672 0.140 0.389 0.778 0.602
C9 -1.455 -0.448 -1.558 1.695 6.813 10.863
C10 -0.091 -1.180 -1.395 0.472 5.193 -4.001
C11 -0.515 -1.327 -2.968 5.337 -1.770 -0.026
C12 -1.862 -1.081 -2.679 3.718 0.129 0.706
C13 0.207 -0.153 1.878 -4.856 -2.082 0.566
C14 1.555 -0.243 2.271 -5.012 -7.783 4.667
H15 4.286 0.050 2.860 -1.893 2.644 -4.156
H16 4.305 1.621 1.679 -2.215 -2.282 0.656
H17 2.424 2.599 0.600 0.339 -0.416 -0.007
H18 0.162 2.635 0.141 -0.592 1.396 -0.441
H19 -2.464 0.551 1.620 -0.859 0.125 0.430
H20 -2.007 1.878 0.406 -1.209 -3.047 -0.408
H21 -1.214 0.677 -1.501 -0.060 -1.344 -1.704
H22 0.776 -0.446 -1.161 -1.352 -1.892 -0.074
H23 -0.223 -2.055 -0.908 0.194 -2.693 1.648
H24 -0.031 -0.730 -3.683 0.678 1.464 -0.405
H25 -0.251 -2.280 -3.252 0.215 -2.383 -1.023
H26 -2.386 -0.604 -3.244 -5.932 5.332 -6.775
H27 -2.273 -1.873 -2.432 -4.191 -7.577 2.103
H28 -0.377 -1.065 2.384 0.765 2.025 -1.516
H29 1.866 -1.141 2.960 -0.684 1.779 -1.308

O=C/C=C/OO

Energy above the relaxed shape: 0.451 eV

atom x y z Fx Fy Fz
O1 2.598 1.210 0.427 0.011 0.003 0.002
C2 1.441 1.209 0.068 -0.015 -0.023 0.006
C3 0.568 0.041 0.111 -0.025 0.012 -0.020
C4 -0.691 0.194 -0.314 0.064 0.020 0.020
O5 -1.674 -0.720 -0.376 0.042 -0.124 0.032
O6 -1.159 -1.996 0.073 7.113 3.003 -4.418
H7 0.973 2.131 -0.324 -0.001 0.015 -0.005
H8 0.956 -0.897 0.473 -0.003 0.003 -0.001
H9 -1.074 1.136 -0.686 -0.009 0.011 -0.007
H10 -1.843 -2.272 0.491 -7.179 -2.920 4.390

CS(=O)(=O)c1ccc(CN)cc1

Energy above the relaxed shape: 7.945 eV

atom x y z Fx Fy Fz
C1 -0.200 1.586 3.419 1.229 3.170 -3.713
S2 -0.004 -0.042 2.995 12.881 0.205 -2.858
O3 1.451 -0.438 3.411 -4.580 1.629 -0.497
O4 -1.000 -0.866 3.362 -6.234 -3.887 2.050
C5 0.248 -0.105 1.132 -22.562 -1.590 11.050
C6 -1.139 -0.324 0.520 17.374 1.012 -11.459
C7 -1.071 -0.408 -0.919 3.400 1.809 4.703
C8 0.120 -0.096 -1.638 3.220 -2.733 3.658
C9 0.245 -0.357 -3.064 -2.282 8.941 0.424
N10 -0.710 -1.029 -3.671 -3.780 -7.897 1.064
C11 1.364 -0.020 -0.837 -2.208 0.025 -2.942
C12 1.229 -0.020 0.559 20.084 2.487 -8.970
H13 -0.271 1.750 4.428 0.003 0.017 2.502
H14 -1.073 2.060 2.916 0.473 -0.548 0.254
H15 0.773 2.114 2.980 -2.081 -1.077 1.082
H16 -1.841 -0.345 1.004 -13.338 -0.736 8.935
H17 -1.920 -0.463 -1.399 -4.201 -0.701 -2.677
H18 1.148 -0.396 -3.448 4.829 -0.535 -1.135
H19 -0.089 0.874 -3.413 1.197 -2.413 0.448
H20 -0.779 -1.130 -4.639 0.447 0.762 -1.658
H21 -0.547 -2.098 -3.377 -0.935 2.565 -0.683
H22 2.373 0.048 -1.339 -1.377 -0.058 0.670
H23 2.238 0.154 1.071 -1.559 -0.448 -0.246